Computed bond dissociation enthalpies (isolated molecules, 298.15 K, ±0.4 kcal/mol):

CSC(C)C

bond: radicals formed | bond dissociation enthalpy (kcal/mol)
C-H: [CH2]C(C)SC + [H] | 100.5
C-H: [CH2]SC(C)C + [H] | 93.2
C-H: CS[C](C)C + [H] | 92.3
C-C: C[CH]SC + [CH3] | 82.5
C-S: [CH3] + CC(C)[S] | 73.8
C-S: C[S] + C[CH]C | 71.6

CSC(C)CBr

C-H: [CH2]C(CBr)SC + [H] | 101.7
C-H: CSC(C)[CH]Br + [H] | 98.8
C-H: [CH2]SC(C)CBr + [H] | 93.6
C-H: CS[C](C)CBr + [H] | 87.7
C-C: C[CH]SC + [CH2]Br | 83.2
C-C: CS[CH]CBr + [CH3] | 79.8
C-S: [CH3] + CC([S])CBr | 74.3
C-Br: [CH2]C(C)SC + [Br] | 70.8
C-S: C[S] + C[CH]CBr | 69.0

CSC(C)CC(=O)O

O-H: CSC(C)CC([O])=O + [H] | 109.9
C-O: CSC(C)C[C]=O + [OH] | 109.1
C-H: [CH2]C(CC(=O)O)SC + [H] | 101.6
C-H: [CH2]SC(C)CC(=O)O + [H] | 94.1
C-H: CSC(C)[CH]C(=O)O + [H] | 92.1
C-H: CS[C](C)CC(=O)O + [H] | 91.9
C-C: [CH2]C(C)SC + O=[C]O | 91.7
C-C: CS[CH]CC(=O)O + [CH3] | 82.9
C-C: C[CH]SC + [CH2]C(=O)O | 78.6
C-S: [CH3] + CC([S])CC(=O)O | 74.0
C-S: C[S] + C[CH]CC(=O)O | 71.7

CSC(C)CC(C)C

C-H: [CH2]C(C)CC(C)SC + [H] | 101.7
C-H: [CH2]C(CC(C)C)SC + [H] | 100.5
C-H: CSC(C)[CH]C(C)C + [H] | 97.9
C-H: CSC(C)C[C](C)C + [H] | 96.6
C-H: [CH2]SC(C)CC(C)C + [H] | 93.2
C-H: CS[C](C)CC(C)C + [H] | 91.8
C-C: C[CH]CC(C)SC + [CH3] | 88.2
C-C: [CH2]C(C)SC + C[CH]C | 86.4
C-C: CS[CH]CC(C)C + [CH3] | 82.2
C-C: C[CH]SC + [CH2]C(C)C | 81.9
C-S: [CH3] + CC(C)CC(C)[S] | 73.5
C-S: C[S] + C[CH]CC(C)C | 71.6

CSC(C)CC1CC1

C-H: CSC(C)CC1[CH]C1 + [H] | 108.8
C-H: CSC(C)C[C]1CC1 + [H] | 105.9
C-H: [CH2]C(CC1CC1)SC + [H] | 100.6
C-C: [CH2]C(C)SC + [CH]1CC1 | 97.3
C-H: CSC(C)[CH]C1CC1 + [H] | 96.3
C-H: [CH2]SC(C)CC1CC1 + [H] | 93.2
C-H: CS[C](C)CC1CC1 + [H] | 92.4
C-C: CS[CH]CC1CC1 + [CH3] | 82.5
C-C: C[CH]SC + [CH2]C1CC1 | 79.2
C-S: [CH3] + CC([S])CC1CC1 | 73.4
C-S: C[S] + C[CH]CC1CC1 | 71.8

CSC(C)CCN

C-H: [CH2]C(CCN)SC + [H] | 100.6
N-H: CSC(C)CC[NH] + [H] | 100.0
C-H: CSC(C)[CH]CN + [H] | 97.7
C-H: [CH2]SC(C)CCN + [H] | 94.1
C-H: CSC(C)C[CH]N + [H] | 92.4
C-H: CS[C](C)CCN + [H] | 92.3
C-N: [CH2]CC(C)SC + [NH2] | 85.9
C-C: C[CH]SC + [CH2]CN | 82.5
C-C: CS[CH]CCN + [CH3] | 81.8
C-C: [CH2]C(C)SC + [CH2]N | 81.2
C-S: [CH3] + CC([S])CCN | 73.3
C-S: C[S] + C[CH]CCN | 71.9

CSC(C)CCO

O-H: CSC(C)CC[O] + [H] | 105.5
C-H: [CH2]C(CCO)SC + [H] | 100.5
C-H: CSC(C)[CH]CO + [H] | 97.8
C-O: [CH2]CC(C)SC + [OH] | 95.5
C-H: [CH2]SC(C)CCO + [H] | 94.3
C-H: CSC(C)C[CH]O + [H] | 94.1
C-H: CS[C](C)CCO + [H] | 92.4
C-C: [CH2]C(C)SC + [CH2]O | 86.6
C-C: C[CH]SC + [CH2]CO | 83.5
C-C: CS[CH]CCO + [CH3] | 82.2
C-S: [CH3] + CC([S])CCO | 74.2
C-S: C[S] + C[CH]CCO | 72.9

CSC(C)CF

C-F: [CH2]C(C)SC + [F] | 112.0
C-H: [CH2]C(CF)SC + [H] | 101.7
C-H: CSC(C)[CH]F + [H] | 98.7
C-H: [CH2]SC(C)CF + [H] | 93.6
C-H: CS[C](C)CF + [H] | 92.0
C-C: C[CH]SC + [CH2]F | 84.7
C-C: CS[CH]CF + [CH3] | 82.6
C-S: [CH3] + CC([S])CF | 73.9
C-S: C[S] + C[CH]CF | 72.4